**Calculated isomers (gas phase, 298.15 K)**

C9H9BF3NO4 (±3 kJ/mol):

| isomer | relative enthalpy (kJ/mol) |
| --- | --- |
| O=C(O)[C@@H](Nc1ccc(C(F)(F)F)cc1)B(O)O | 0.0 |
| COC(=O)c1ccnc(CF)c1B(O)OC(F)F | 112.7 |

C14H20S3 (±1.1 kJ/mol):

| isomer | relative enthalpy (kJ/mol) |
| --- | --- |
| C(#C[C@@]12CCC[C@@H]1SCSC2)[C@H]1CCCCS1 | 0.0 |
| C(#C[C@@]12CCC[C@H]1SCSC2)[C@@H]1CCCCS1 | 5.3 |
| C(#C[C@@]12CCC[C@H]1SCSC2)[C@H]1CCCCS1 | 18.7 |
| C(#C[C@@]12CCC[C@@H]1SCSC2)[C@@H]1CCCCS1 | 22.6 |

C14H18O2 (±1.1 kJ/mol):

| isomer | relative enthalpy (kJ/mol) |
| --- | --- |
| CC(=O)O[C@@H]1CCC[C@H](c2ccccc2)C1 | 0.0 |
| CC(=O)O[C@@H]1CCC[C@@H](c2ccccc2)C1 | 1.0 |

C6H12O3S (±1.9 kJ/mol):

| isomer | relative enthalpy (kJ/mol) |
| --- | --- |
| OC(O)O[C@@H]1CCCCS1 | 0.0 |
| CS(=O)(=O)C1(O)CCCC1 | 27.4 |
| OCC[C@@]1(O)CCSCO1 | 29.5 |
| CS(=O)(=O)[C@@H]1CCCOC1 | 70.0 |
| OCC[C@@H]1O[C@H](CO)CS1 | 73.6 |
| CO[C@@H](C)O[C@@H]1CCSO1 | 136.0 |
| CS[C@@H](C)O[C@H]1O[C@@H]1CO | 171.0 |

C10H12O2 (±0.9 kJ/mol):

| isomer | relative enthalpy (kJ/mol) |
| --- | --- |
| C=C/C=C(/C(=O)C=O)C1CCC1 | 0.0 |
| C=C/C=C(\C(=O)C=O)C1CCC1 | 4.9 |

C11H18O (±0.9 kJ/mol):

| isomer | relative enthalpy (kJ/mol) |
| --- | --- |
| C1CC[C@@H]2[C@H](C1)[C@@H]1CCCO[C@H]21 | 0.0 |
| C1CC[C@@H]2[C@@H](C1)[C@@H]1CCCO[C@H]21 | 2.7 |
| C1CC[C@@H]2[C@@H](C1)[C@H]1CCCO[C@@H]21 | 14.7 |
| C1CC[C@@H]2[C@@H](C1)[C@@H]1CCCO[C@@H]21 | 27.2 |

C11H18N2O3 (±1.1 kJ/mol):

| isomer | relative enthalpy (kJ/mol) |
| --- | --- |
| C=C/C(=N\O)[C@@]12N[C@@H](C(C)C)C[C@@H]1OCO2 | 0.0 |
| C=C/C(=N/O)[C@@]12N[C@H](C(C)C)C[C@@H]1OCO2 | 17.8 |
| C=C/C(=N/O)[C@@]12N[C@@H](C(C)C)C[C@H]1OCO2 | 118.0 |
| C=C/C(=N/O)[C@@]12N[C@H](C(C)C)C[C@H]1OCO2 | 118.6 |

C19H27BrN2OS (±1.4 kJ/mol):

| isomer | relative enthalpy (kJ/mol) |
| --- | --- |
| C=Cc1cc(CCCO[C@@H]2C[C@@H]3CN[C@@H]3CN2)cc(Br)c1SCC | 0.0 |
| C=Cc1cc(CCCO[C@@H]2C[C@H]3CN[C@H]3CN2)cc(Br)c1SCC | 2.7 |
| C=Cc1cc(CCCO[C@@H]2C[C@H]3CN[C@@H]3CN2)cc(Br)c1SCC | 23.7 |
| C=Cc1cc(CCCO[C@@H]2C[C@@H]3CN[C@H]3CN2)cc(Br)c1SCC | 39.6 |